# Calculated conformers (gas phase, atoms numbered as in the SMILES, hydrogens last, ±0.4 kJ/mol)

## O=C(O[C@H]1CCC[C@H]2CNCC[C@@H]21)c1nccs1

| conformer | shape | ΔE (kJ/mol) |
| --- | --- | --- |
| 1 | O1-C2-O3-C4 0°; C2-O3-C4-C5 84°; O1-C2-C14-N15 -178°; O3 on C4 equatorial; C9 on C8 equatorial; C12 on C13 equatorial; C7 on C8 equatorial; C4 on C13 equatorial | 0.00 |
| 2 | O1-C2-O3-C4 0°; C2-O3-C4-C5 133°; O1-C2-C14-N15 1°; O3 on C4 equatorial; C9 on C8 equatorial; C12 on C13 equatorial; C7 on C8 equatorial; C4 on C13 equatorial | 5.74 |
| 3 | O1-C2-O3-C4 -1°; C2-O3-C4-C5 82°; O1-C2-C14-N15 -180° | 23.86 |
| 4 | O1-C2-O3-C4 178°; C2-O3-C4-C5 88°; O1-C2-C14-N15 175°; O3 on C4 equatorial; C9 on C8 equatorial; C12 on C13 equatorial; C7 on C8 equatorial; C4 on C13 equatorial | 26.18 |
| 5 | O1-C2-O3-C4 1°; C2-O3-C4-C5 82°; O1-C2-C14-N15 2° | 27.48 |

## CP(C)c1cc(C(=O)O)c2c(S(N)(=O)=O)cccc2c1

| conformer | shape | ΔE (kJ/mol) |
| --- | --- | --- |
| 1 | C1-P2-C4-C5 -72°; C5-C6-C7-O8 -125°; C6-C7-O9-H28 -177°; C10-C11-S12-N13 -95°; C11-S12-N13-H29 60°; hydrogen bond N13-H···O8 1.90 Å | 0.00 |
| 2 | C1-P2-C4-C5 170°; C5-C6-C7-O8 -125°; C6-C7-O9-H28 -177°; C10-C11-S12-N13 -94°; C11-S12-N13-H29 -71°; hydrogen bond N13-H···O8 1.90 Å | 1.38 |
| 3 | C1-P2-C4-C5 -171°; C5-C6-C7-O8 -126°; C6-C7-O9-H28 -177°; C10-C11-S12-N13 -99°; C11-S12-N13-H29 -149°; hydrogen bond N13-H···O8 1.95 Å | 4.26 |
| 4 | C1-P2-C4-C5 -29°; C5-C6-C7-O8 -119°; C6-C7-O9-H28 22°; C10-C11-S12-N13 -97°; C11-S12-N13-H29 -146°; hydrogen bond N13-H···O8 1.95 Å | 20.05 |

## Cc1cc(C(=O)N[C@H]2CCC[C@H](NO)N2)cnc1B(O)O

| conformer | shape | ΔE (kJ/mol) |
| --- | --- | --- |
| 1 | C3-C4-C5-O6 -153°; C4-C5-N7-C8 175°; C5-N7-C8-C9 152°; C11-C12-N13-O14 74°; C12-N13-O14-H36 -129°; N7 on C8 equatorial; N13 on C12 axial; hydrogen bond O20-H···N17 2.13 Å | 0.00 |
| 2 | C3-C4-C5-O6 -21°; C4-C5-N7-C8 -177°; C5-N7-C8-C9 174°; C11-C12-N13-O14 173°; C12-N13-O14-H36 -52°; N7 on C8 axial; N13 on C12 equatorial; hydrogen bond O20-H···N17 2.13 Å | 0.61 |
| 3 | C3-C4-C5-O6 20°; C4-C5-N7-C8 178°; C5-N7-C8-C9 176°; C11-C12-N13-O14 172°; C12-N13-O14-H36 -53°; N7 on C8 axial; N13 on C12 equatorial; hydrogen bond O21-H···N17 2.14 Å | 0.85 |
| 4 | C3-C4-C5-O6 -155°; C4-C5-N7-C8 177°; C5-N7-C8-C9 177°; C11-C12-N13-O14 173°; C12-N13-O14-H36 -54°; N7 on C8 axial; N13 on C12 equatorial; hydrogen bond O21-H···N17 2.10 Å | 20.33 |
| 5 | C3-C4-C5-O6 -157°; C4-C5-N7-C8 172°; C5-N7-C8-C9 152°; C11-C12-N13-O14 69°; C12-N13-O14-H36 -125°; hydrogen bond O20-H···N17 2.10 Å | 30.21 |